Deprotonation enthalpies of CC(=O)CC(Cl)CF (calculated, gas phase, 298.15 K, machine-learned potential, ±1.9 kJ/mol)

ion formed,atom,deprotonation enthalpy (kJ/mol)
[CH2-]C(=O)CC(Cl)CF,C,1487.7